## Computed isomers of C12H13F3N2O4 (isolated molecules, 298.15 K, machine-learned potential, ±4 kJ/mol)

isomer	ΔH relative to the lowest isomer listed (kJ/mol)
COc1cc(OC(=O)[C@H]2CCCN2)nc(OC(F)(F)F)c1	13
O=C(O[C@H]1CCCO[C@@H](OC(F)(F)F)C1)c1ccncn1	0